**Geometry (calculated, isolated molecules, Å, at the energy minimum)**

19
C5H8FNO4
C 2.35 -2.06 -0.34
H 2.48 -2.45 -1.35
H -1.79 -1.71 1.48
O -1.44 1.47 -0.23
H 2.37 -2.86 0.39
C -0.30 1.06 0.35
N -1.68 -0.90 0.89
O 0.37 -0.99 -1.20
H -2.18 2.66 -1.65
H -0.38 2.73 -1.46
O 0.74 -1.00 1.01
H -1.76 -1.16 -0.09
C 1.05 -1.31 -0.26
H -0.45 0.06 2.21
O 0.75 1.65 0.29
C -1.34 2.66 -0.96
C -0.48 -0.22 1.16
F -1.47 3.73 -0.12
H 3.16 -1.37 -0.11

Structure: CC(=O)O[C@H](N)C(=O)OCF

41
C14H22N4O
H 0.86 1.53 -3.29
C 0.46 -0.63 4.83
N -1.28 0.61 5.24
O 1.07 -1.43 2.05
H 0.34 -2.18 -2.50
H -2.62 -1.48 0.04
H -1.57 0.23 1.65
H 0.43 1.77 0.81
C -1.24 -0.89 -3.12
H -3.16 -1.47 -2.36
H -1.53 -1.33 -4.08
C 1.01 1.32 0.01
C 0.25 -1.16 -2.90
H -0.61 1.10 -1.32
H 1.80 0.70 0.47
C 2.43 1.88 -1.87
C -2.05 -0.86 -0.65
C -2.12 -1.50 -2.04
C -0.23 -0.01 5.83
H 1.79 -0.73 -1.48
H 1.36 -1.23 4.90
C 0.08 -0.76 2.27
N 1.55 2.39 -0.82
C 0.99 -0.18 -1.98
N -1.32 0.43 3.91
H 2.29 0.53 -3.54
N -0.80 -0.35 1.34
H -0.08 0.05 6.89
C 0.12 0.43 -0.86
H -0.08 -1.59 -0.11
H -2.00 1.17 5.67
H 2.83 2.72 -2.43
C 1.63 0.95 -2.77
C -0.65 -0.66 -0.08
H 2.06 3.04 -0.24
H 0.77 -1.17 -3.85
C -0.26 -0.33 3.66
H -1.86 -2.55 -1.95
H 3.28 1.31 -1.45
H -1.42 0.19 -3.22
H -2.54 0.12 -0.68

Structure: O=C(N[C@H]1CCCC[C@H]2CCNC[C@@H]21)c1cc[nH]n1

41
C14H22N4O
H 2.12 0.01 2.33
O -0.44 -2.52 1.90
N -0.45 -1.46 -0.11
C -0.89 3.66 -0.76
H -1.96 -4.96 1.78
H -2.13 0.65 0.00
H -1.24 1.73 1.06
H -1.30 4.49 -1.33
C -0.77 -2.47 0.72
C 2.87 1.59 1.07
H -3.33 -6.28 -0.23
C 0.42 3.18 -1.37
H 1.15 4.00 -1.39
H 2.28 -0.56 -0.67
C -2.09 -4.69 0.75
C 1.85 -0.68 0.33
H 0.08 -0.15 1.36
C -2.78 -5.36 -0.24
N -2.65 -4.62 -1.36
C -1.59 -3.54 0.11
C 2.64 0.11 1.37
C 1.62 2.39 0.74
H -0.72 4.02 0.26
H -0.74 -1.54 -1.07
H -2.16 2.34 -1.63
H 1.93 -1.74 0.58
H 1.84 1.61 -1.22
H 1.88 3.45 0.72
C -0.05 0.89 -0.52
H 0.24 2.89 -2.41
H 3.57 1.68 0.23
H 0.88 2.27 1.55
H 3.62 -0.37 1.51
H -0.22 0.54 -1.55
H 3.37 2.04 1.93
N -1.89 2.60 -0.69
C -1.38 1.44 0.01
N -1.93 -3.50 -1.18
C 0.36 -0.33 0.32
H -3.03 -4.81 -2.27
C 1.02 1.99 -0.62

Structure: O=C(N[C@H]1CCCC[C@@H]2CCNC[C@@H]21)c1cc[nH]n1

18
C5H5F3O5
O 0.51 -0.07 1.07
O -0.14 2.45 -0.73
F 0.85 0.16 3.19
O -0.02 -2.58 0.43
H -0.20 -0.13 -2.16
F -1.00 -0.76 2.55
O -1.76 -2.01 -0.86
C 0.37 0.17 -1.27
F -0.71 1.35 2.28
C -0.08 0.17 2.25
O 1.56 2.01 -2.12
H 1.34 -0.33 -1.32
H -1.27 0.35 0.09
H -0.37 -3.46 0.24
H 1.59 2.98 -2.13
C 0.54 1.66 -1.31
C -0.82 -1.71 -0.19
C -0.38 -0.26 -0.03

Structure: O=C(O)C[C@H](OC(F)(F)F)C(=O)O

15
C5H4N2O4
C 1.49 -0.33 1.04
H -2.80 1.17 -0.30
H -2.94 -0.53 -0.66
C -2.60 0.42 -1.06
C -0.22 0.06 -0.21
N -0.70 -0.16 1.00
O 0.40 -0.41 1.81
C -1.13 0.37 -1.35
H -3.13 0.66 -1.98
O 3.73 -0.47 0.95
H 1.86 0.08 -1.08
O -0.64 0.56 -2.44
C 1.19 -0.04 -0.25
O 2.75 -0.81 2.87
N 2.76 -0.56 1.68

Structure: CC(=O)c1cc([N+](=O)[O-])on1